**Reaction energies, calculated (gas phase, 298.15 K, ±0.4 to 1.1 kcal/mol)**

reaction	type	heat of reaction (kcal/mol)	Gibbs energy of reaction (kcal/mol)
COCC(C)(C)CO + methane, C -> CC(C)(C)CO + dimethyl ether, COC	exchange of groups with methane	7.3	5.4
COCC(C)(C)CO + chlorine, ClCl -> COC(Cl)C(C)(C)CO + hydrogen chloride, Cl	chlorination of a saturated carbon	-33.4	-32.5
COCC(C)(C)CO + methane, C -> CC(C)CO + CCOC	exchange of groups with methane	6.9	3.8
COCC(C)(C)CO -> COCC(C)(C)C=O + hydrogen, [H][H]	loss of hydrogen from the alcohol	19.0	9.5
CC(=O)CNC(=O)NCCl + water, O -> CC(=O)CN + O=C(O)NCCl	hydrolysis of the C(=O)-N bond	5.3	3.4
CC(=O)CNC(=O)NCCl + chlorine, ClCl -> CC(=O)C(Cl)NC(=O)NCCl + hydrogen chloride, Cl	chlorination of a saturated carbon	-27.9	-26.8
CC(=O)CNC(=O)NCCl + methane, C -> acetaldehyde, CC=O + CCNC(=O)NCCl	exchange of groups with methane	10.6	8.6
CC(=O)CNC(=O)NCCl + water, O -> CC(=O)CNC(=O)NCO + hydrogen chloride, Cl	exchange of chlorine for hydroxyl	0.8	1.8
CC1CN(O)CCO1 + chlorine, ClCl -> CC1CN(O)CC(Cl)O1 + hydrogen chloride, Cl	chlorination of a saturated carbon	-30.3	-29.9
CC1CN(O)CCO1 + chlorine, ClCl -> CC1OCCN(O)C1Cl + hydrogen chloride, Cl	chlorination of a saturated carbon	-30.7	-30.1
CC#CCOCOCc1ccc(C#N)cc1 + chlorine, ClCl -> CC#CCOC(Cl)OCc1ccc(C#N)cc1 + hydrogen chloride, Cl	chlorination of a saturated carbon	-32.4	-31.8
CC#CCOCOCc1ccc(C#N)cc1 + hydrogen, [H][H] -> CC=CCOCOCc1ccc(C#N)cc1	hydrogenation of the C#C bond to C=C	-39.5	-30.3
CC#CCOCOCc1ccc(C#N)cc1 + chlorine, ClCl -> CC#CC(Cl)OCOCc1ccc(C#N)cc1 + hydrogen chloride, Cl	chlorination of a saturated carbon	-28.7	-28.5
CC#CCOCOCc1ccc(C#N)cc1 + methane, C -> hydrogen cyanide, C#N + CC#CCOCOCc1ccc(C)cc1	exchange of groups with methane	9.6	8.6
BCCCO -> BCCC=O + hydrogen, [H][H]	loss of hydrogen from the alcohol	16.3	7.5
BCCCO + chlorine, ClCl -> BC(Cl)CCO + hydrogen chloride, Cl	chlorination of a saturated carbon	-31.2	-30.3
BCCCO + methane, C -> BC + 1-propanol, CCCO	exchange of groups with methane	0.9	-0.9
CC(C(=O)O)c1cc(Cl)c(S(N)(=O)=O)c(S(C)(=O)=O)c1 + chlorine, ClCl -> CC(C(=O)O)c1cc(S(C)(=O)=O)c(S(N)(=O)=O)c(Cl)c1Cl + hydrogen chloride, Cl	chlorination of the aromatic ring	-26.2	-25.4
CC(C(=O)O)c1cc(Cl)c(S(N)(=O)=O)c(S(C)(=O)=O)c1 + chlorine, ClCl -> CC(Cl)(C(=O)O)c1cc(Cl)c(S(N)(=O)=O)c(S(C)(=O)=O)c1 + hydrogen chloride, Cl	chlorination of a saturated carbon	-24.7	-23.3
CC(C(=O)O)c1cc(Cl)c(S(N)(=O)=O)c(S(C)(=O)=O)c1 + methanol, CO -> COC(=O)C(C)c1cc(Cl)c(S(N)(=O)=O)c(S(C)(=O)=O)c1 + water, O	esterification with methanol	-4.6	-3.1
CC(C(=O)O)c1cc(Cl)c(S(N)(=O)=O)c(S(C)(=O)=O)c1 -> CCc1cc(Cl)c(S(N)(=O)=O)c(S(C)(=O)=O)c1 + carbon dioxide, O=C=O	loss of carbon dioxide	-7.9	-19.1
CC(C)N1CCC(F)CC1 + chlorine, ClCl -> CC(C)N1CCC(F)CC1Cl + hydrogen chloride, Cl	chlorination of a saturated carbon	-36.0	-35.4
CC(C)N1CCC(F)CC1 + chlorine, ClCl -> CC(C)N1CCC(F)(Cl)CC1 + hydrogen chloride, Cl	chlorination of a saturated carbon	-33.3	-32.5
CC(C)N1CCC(F)CC1 + methane, C -> ethane, CC + CCN1CCC(F)CC1	exchange of groups with methane	3.5	2.4
COC(=O)c1ccc(C(N)=O)[nH]1 + chlorine, ClCl -> COC(=O)c1cc(Cl)c(C(N)=O)[nH]1 + hydrogen chloride, Cl	chlorination of the aromatic ring	-28.0	-27.3
COC(=O)c1ccc(C(N)=O)[nH]1 + water, O -> methanol, CO + NC(=O)c1ccc(C(=O)O)[nH]1	hydrolysis of the C(=O)-O bond	4.9	3.4
COC(=O)c1ccc(C(N)=O)[nH]1 + nitric acid, O[N+](=O)[O-] -> COC(=O)c1[nH]c(C(N)=O)cc1[N+](=O)[O-] + water, O	nitration of the aromatic ring with nitric acid	-22.9	-21.8
COC(=O)c1ccc(C(N)=O)[nH]1 + methane, C -> COC(=O)c1ccc(C)[nH]1 + formamide, NC=O	exchange of groups with methane	9.9	7.3
c1coc(C2CN2)c1 + chlorine, ClCl -> ClC1NC1c1ccco1 + hydrogen chloride, Cl	chlorination of a saturated carbon	-29.6	-29.1
c1coc(C2CN2)c1 + chlorine, ClCl -> ClC1(c2ccco2)CN1 + hydrogen chloride, Cl	chlorination of a saturated carbon	-28.7	-27.9
c1coc(C2CN2)c1 + nitric acid, O[N+](=O)[O-] -> O=[N+]([O-])c1ccc(C2CN2)o1 + water, O	nitration of the aromatic ring with nitric acid	-25.9	-24.6
c1coc(C2CN2)c1 + chlorine, ClCl -> Clc1ccoc1C1CN1 + hydrogen chloride, Cl	chlorination of the aromatic ring	-26.2	-25.8
OCC1CCCC(Cl)C1 + chlorine, ClCl -> OCC1(Cl)CCCC(Cl)C1 + hydrogen chloride, Cl	chlorination of a saturated carbon	-34.4	-33.1
OCC1CCCC(Cl)C1 + chlorine, ClCl -> OCC1CCC(Cl)C(Cl)C1 + hydrogen chloride, Cl	chlorination of a saturated carbon	-30.5	-29.6
OCC1CCCC(Cl)C1 -> O=CC1CCCC(Cl)C1 + hydrogen, [H][H]	loss of hydrogen from the alcohol	17.1	8.5
OCC1CCCC(Cl)C1 -> OCC1C=CCCC1 + hydrogen chloride, Cl	loss of hydrogen chloride	16.3	5.5
CN(C[N+](=O)[O-])C(=O)CP(C)C + chlorine, ClCl -> CN(C(=O)CP(C)C)C(Cl)[N+](=O)[O-] + hydrogen chloride, Cl	chlorination of a saturated carbon	-22.6	-21.3
CN(C[N+](=O)[O-])C(=O)CP(C)C + 3 hydrogen, [H][H] -> CN(CN)C(=O)CP(C)C + 2 water, O	reduction of the nitro group with hydrogen	-104.9	-102.0
CN(C[N+](=O)[O-])C(=O)CP(C)C + chlorine, ClCl -> CN(C[N+](=O)[O-])C(=O)CP(C)CCl + hydrogen chloride, Cl	chlorination of a saturated carbon	-26.2	-25.3
CN(C[N+](=O)[O-])C(=O)CP(C)C + methane, C -> CCP(C)C + CN(C=O)C[N+](=O)[O-]	exchange of groups with methane	9.5	6.6
Cc1ccc2ccc(CO)nc2c1 + nitric acid, O[N+](=O)[O-] -> Cc1ccc2ccc(CO)nc2c1[N+](=O)[O-] + water, O	nitration of the aromatic ring with nitric acid	-24.7	-23.8
Cc1ccc2ccc(CO)nc2c1 + methane, C -> methanol, CO + Cc1ccc2ccc(C)nc2c1	exchange of groups with methane	7.3	4.6
Cc1ccc2ccc(CO)nc2c1 + chlorine, ClCl -> Cc1ccc2ccc(C(O)Cl)nc2c1 + hydrogen chloride, Cl	chlorination of a saturated carbon	-33.3	-32.4
Cc1ccc2ccc(CO)nc2c1 + chlorine, ClCl -> Cc1cc(Cl)c2ccc(CO)nc2c1 + hydrogen chloride, Cl	chlorination of the aromatic ring	-29.2	-28.7